Calculated effects of one substituent (gas phase, 298.15 K, machine-learned potential, ±0.5 kcal/mol):

Bond dissociation enthalpy

| substituent | molecule | product | bond dissociation enthalpy (kcal/mol) |
| --- | --- | --- | --- |
| methyl | CCCCCC#N | [CH2]CCC + [CH2]C#N | 83.5 |
| methylsulfonyl | CS(=O)(=O)CCCCC#N | [CH2]CCS(C)(=O)=O + [CH2]C#N | 84.7 |
| carbamoyl | N#CCCCCC(N)=O | [CH2]C#N + [CH2]CCC(N)=O | 85.2 |
| chloro | N#CCCCCCl | [CH2]C#N + [CH2]CCCl | 83.9 |
| bromo | N#CCCCCBr | [CH2]C#N + [CH2]CCBr | 83.9 |
| H | CCCCC#N | [CH2]CC + [CH2]C#N | 83.5 |
| nitro | N#CCCCC[N+](=O)[O-] | [CH2]C#N + [CH2]CC[N+](=O)[O-] | 83.9 |
| sulfooxy | N#CCCCCOS(=O)(=O)O | [CH2]C#N + [CH2]CCOS(=O)(=O)O | 87.4 |
| ethyl | CCCCCCC#N | [CH2]CCCC + [CH2]C#N | 83.6 |
| carboxy | N#CCCCCC(=O)O | [CH2]C#N + [CH2]CCC(=O)O | 83.2 |
| acetoxy | CC(=O)OCCCCC#N | [CH2]CCOC(C)=O + [CH2]C#N | 84.2 |
| cyclopropyl | N#CCCCCC1CC1 | [CH2]C#N + [CH2]CCC1CC1 | 83.5 |
| methylthio | CSCCCCC#N | [CH2]CCSC + [CH2]C#N | 83.8 |
| dimethylamino | CN(C)CCCCC#N | [CH2]CCN(C)C + [CH2]C#N | 84.5 |
| tert-butyl | CC(C)(C)CCCCC#N | [CH2]CCC(C)(C)C + [CH2]C#N | 83.8 |
| nitrosooxy | N#CCCCCON=O | [CH2]C#N + [CH2]CCON=O | 83.6 |
| methoxycarbonyl | COC(=O)CCCCC#N | [CH2]CCC(=O)OC + [CH2]C#N | 84.3 |
| hydroperoxy | N#CCCCCOO | [CH2]C#N + [CH2]CCOO | 85.7 |
| trifluoromethyl | N#CCCCCC(F)(F)F | [CH2]C#N + [CH2]CCC(F)(F)F | 82.9 |
| nitroamino | N#CCCCCN[N+](=O)[O-] | [CH2]C#N + [CH2]CCN[N+](=O)[O-] | 83.2 |
| cyano | N#CCCCCC#N | [CH2]C#N + [CH2]CCC#N | 83.5 |
| dimethoxyphosphoryloxy | COP(=O)(OC)OCCCCC#N | [CH2]CCOP(=O)(OC)OC + [CH2]C#N | 85.1 |
| acetamido | CC(=O)NCCCCC#N | [CH2]CCNC(C)=O + [CH2]C#N | 84.8 |
| aminomethyl | N#CCCCCCN | [CH2]C#N + [CH2]CCCN | 83.6 |
| phenyl | N#CCCCCc1ccccc1 | [CH2]C#N + [CH2]CCc1ccccc1 | 83.8 |
| methoxy | COCCCCC#N | [CH2]CCOC + [CH2]C#N | 84.2 |
| azidocarbonyl | N#CCCCCC(=O)N=[N+]=[N-] | [CH2]C#N + [CH2]CCC(=O)N=[N+]=[N-] | 84.1 |
| phosphonooxy | N#CCCCCOP(=O)(O)O | [CH2]C#N + [CH2]CCOP(=O)(O)O | 86.5 |
| fluoro | N#CCCCCF | [CH2]C#N + [CH2]CCF | 83.7 |
| isopropyl | CC(C)CCCCC#N | [CH2]CCC(C)C + [CH2]C#N | 83.6 |
| benzyl | N#CCCCCCc1ccccc1 | [CH2]C#N + [CH2]CCCc1ccccc1 | 83.6 |
| vinyl | C=CCCCCC#N | [CH2]CCC=C + [CH2]C#N | 83.8 |
| acetyl | CC(=O)CCCCC#N | [CH2]CCC(C)=O + [CH2]C#N | 84.5 |
| hydroxy | N#CCCCCO | [CH2]C#N + [CH2]CCO | 84.0 |
| dimethoxyphosphoryl | COP(=O)(CCCCC#N)OC | [CH2]CCP(=O)(OC)OC + [CH2]C#N | 85.1 |
| hydroxymethyl | N#CCCCCCO | [CH2]C#N + [CH2]CCCO | 83.9 |
| amino | N#CCCCCN | [CH2]C#N + [CH2]CCN | 84.1 |
| formyl | N#CCCCCC=O | [CH2]C#N + [CH2]CCC=O | 83.9 |
| ethynyl | C#CCCCCC#N | C#CCC[CH2] + [CH2]C#N | 83.9 |
| mercapto | N#CCCCCS | [CH2]C#N + [CH2]CCS | 83.4 |

| substituent | molecule | product | bond dissociation enthalpy (kcal/mol) |
| --- | --- | --- | --- |
| H | Cc1ccc(CCC#N)cc1 | [CH2]c1ccc(C)cc1 + [CH2]C#N | 71.1 |
| 4-fluorophenyl | Cc1ccc(CC(C#N)c2ccc(F)cc2)cc1 | [CH2]c1ccc(C)cc1 + N#C[CH]c1ccc(F)cc1 | 60.4 |
| hydroxymethyl | Cc1ccc(CC(C#N)CO)cc1 | [CH2]c1ccc(C)cc1 + N#C[CH]CO | 72.3 |
| tert-butyl | Cc1ccc(CC(C#N)C(C)(C)C)cc1 | [CH2]c1ccc(C)cc1 + CC(C)(C)[CH]C#N | 69.2 |
| hydroxy | Cc1ccc(CC(O)C#N)cc1 | [CH2]c1ccc(C)cc1 + N#C[CH]O | 67.7 |
| amino | Cc1ccc(CC(N)C#N)cc1 | [CH2]c1ccc(C)cc1 + N#C[CH]N | 63.1 |
| 2-oxopropyl | CC(=O)CC(C#N)Cc1ccc(C)cc1 | CC(=O)C[CH]C#N + [CH2]c1ccc(C)cc1 | 71.3 |

Proton affinity

| substituent | molecule | product | proton affinity (kcal/mol) |
| --- | --- | --- | --- |
| methylthio | CSC(N)C(=O)NCF | CSC(N)C(=[OH+])NCF | 213.7 |
| tert-butyl | CC(C)(C)C(N)C(=O)NCF | CC(C)(C)C(N)C(=[OH+])NCF | 216.4 |
| vinyl | C=CC(N)C(=O)NCF | C=CC(N)C(=[OH+])NCF | 214.4 |
| methyl | CC(N)C(=O)NCF | CC(N)C(=[OH+])NCF | 213.4 |
| acetyl | CC(=O)C(N)C(=O)NCF | CC(=O)C(N)C(=[OH+])NCF | 209.8 |
| methylsulfonyl | CS(=O)(=O)C(N)C(=O)NCF | CS(=O)(=O)C(N)C(=[OH+])NCF | 207.4 |
| benzyl | NC(Cc1ccccc1)C(=O)NCF | NC(Cc1ccccc1)C(=[OH+])NCF | 217.5 |
| carboxy | NC(C(=O)O)C(=O)NCF | NC(C(=O)O)C(=[OH+])NCF | 207.5 |
| H | NCC(=O)NCF | NCC(=[OH+])NCF | 211.8 |
| methoxy | COC(N)C(=O)NCF | COC(N)C(=[OH+])NCF | 213.0 |
| formyl | NC(C=O)C(=O)NCF | NC(C=O)C(=[OH+])NCF | 206.0 |
| ethynyl | C#CC(N)C(=O)NCF | C#CC(N)C(=[OH+])NCF | 212.0 |
| cyano | N#CC(N)C(=O)NCF | N#CC(N)C(=[OH+])NCF | 200.8 |
| mercapto | NC(S)C(=O)NCF | NC(S)C(=[OH+])NCF | 209.4 |
| trifluoromethyl | NC(C(=O)NCF)C(F)(F)F | NC(C(=[OH+])NCF)C(F)(F)F | 205.0 |
| ethyl | CCC(N)C(=O)NCF | CCC(N)C(=[OH+])NCF | 215.0 |
| aminomethyl | NCC(N)C(=O)NCF | NCC(N)C(=[OH+])NCF | 224.3 |
| 4-pyridyl | NC(C(=O)NCF)c1ccncc1 | NC(C(=[OH+])NCF)c1ccncc1 | 211.6 |
| dimethylamino | CN(C)C(N)C(=O)NCF | CN(C)C(N)C(=[OH+])NCF | 216.7 |
| cyclopropyl | NC(C(=O)NCF)C1CC1 | NC(C(=[OH+])NCF)C1CC1 | 213.7 |
| fluoro | NC(F)C(=O)NCF | NC(F)C(=[OH+])NCF | 204.4 |
| bromo | NC(Br)C(=O)NCF | NC(Br)C(=[OH+])NCF | 205.2 |
| hydroxymethyl | NC(CO)C(=O)NCF | NC(CO)C(=[OH+])NCF | 214.6 |
| acetamido | CC(=O)NC(N)C(=O)NCF | CC(=O)NC(N)C(=[OH+])NCF | 212.4 |
| hydroxy | NC(O)C(=O)NCF | NC(O)C(=[OH+])NCF | 207.4 |
| isopropyl | CC(C)C(N)C(=O)NCF | CC(C)C(N)C(=[OH+])NCF | 215.1 |
| methoxycarbonyl | COC(=O)C(N)C(=O)NCF | COC(=O)C(N)C(=[OH+])NCF | 214.6 |
| carbamoyl | NC(=O)C(N)C(=O)NCF | NC(=O)C(N)C(=[OH+])NCF | 211.7 |
| amino | NC(N)C(=O)NCF | NC(N)C(=[OH+])NCF | 213.5 |
| phenyl | NC(C(=O)NCF)c1ccccc1 | NC(C(=[OH+])NCF)c1ccccc1 | 217.2 |
| acetoxy | CC(=O)OC(N)C(=O)NCF | CC(=O)OC(N)C(=[OH+])NCF | 213.3 |
| nitro | NC(C(=O)NCF)[N+](=O)[O-] | NC(C(=[OH+])NCF)[N+](=O)[O-] | 200.2 |
| chloro | NC(Cl)C(=O)NCF | NC(Cl)C(=[OH+])NCF | 203.8 |